## Bonds broken and formed, computed (gas phase, 298.15 K, bond dissociation enthalpies in kJ/mol, ±2 kJ/mol)

CC(=O)OCS(=O)(=O)NCN(C)C + S (hydrogen sulfide) → CC(=O)S + CN(C)CNS(=O)(=O)CO
Broken: C-O in CC(=O)OCS(=O)(=O)NCN(C)C 415, S-H in S (hydrogen sulfide) 380
Formed: C-S in CC(=O)S 310, O-H in CN(C)CNS(=O)(=O)CO 455
ΔH = 795 - 765 = 30 kJ/mol

CCc1nc(Cl)cs1 + N (ammonia) → CN (methylamine) + Cc1nc(Cl)cs1
Broken: C-C in CCc1nc(Cl)cs1 321, N-H in N (ammonia) 449
Formed: C-N in CN (methylamine) 352, C-H in Cc1nc(Cl)cs1 371
ΔH = 770 - 723 = 47 kJ/mol

COC(=O)C1CC(C)OC1=O + O (water) → CC1CC(C(=O)O)C(=O)O1 + CO (methanol)
Broken: C-O in COC(=O)C1CC(C)OC1=O 426, O-H in O (water) 496
Formed: C-O in CC1CC(C(=O)O)C(=O)O1 467, O-H in CO (methanol) 438
ΔH = 922 - 905 = 17 kJ/mol

O=C(S)CC1CCC1 + ClCl (chlorine) → ClC1CCC1 (chlorocyclobutane) + O=C(S)CCl
Broken: C-C in O=C(S)CC1CCC1 360, Cl-Cl in ClCl (chlorine) 242
Formed: C-Cl in ClC1CCC1 (chlorocyclobutane) 365, C-Cl in O=C(S)CCl 318
ΔH = 602 - 683 = -81 kJ/mol

Nc1n[nH]cc1Cl + F (hydrogen fluoride) → Nc1n[nH]c(F)c1Cl + [H][H] (hydrogen)
Broken: C-H in Nc1n[nH]cc1Cl 504, F-H in F (hydrogen fluoride) 570
Formed: C-F in Nc1n[nH]c(F)c1Cl 535, H-H in [H][H] (hydrogen) 435
ΔH = 1074 - 970 = 104 kJ/mol